**Reaction thermochemistry, calculated (isolated molecules, 298.15 K, ±1 kcal/mol)**

| reaction | type | ΔH (kcal/mol) | ΔG (kcal/mol) |
| --- | --- | --- | --- |
| C#CON=C(C=O)c1cccc2nnccc12 + O[N+](=O)[O-] → C#CON=C(C=O)c1c([N+](=O)[O-])ccc2nnccc12 + O | nitration of the aromatic ring with nitric acid | -22.5 | -21.2 |
| C#CON=C(C=O)c1cccc2nnccc12 + O → C#CON=C(c1cccc2nnccc12)C(O)O | hydration of the carbonyl group | -5.8 | 6.1 |
| C#CON=C(C=O)c1cccc2nnccc12 + CN → C#CON=C(C=NC)c1cccc2nnccc12 + O | imine formation with methylamine | -8.2 | -6.8 |
| C#CON=C(C=O)c1cccc2nnccc12 + O[N+](=O)[O-] → C#CON=C(C=O)c1cc([N+](=O)[O-])cc2nnccc12 + O | nitration of the aromatic ring with nitric acid | -27.1 | -25.6 |
| CC(C)(C)C1CC(c2ccccc2)CCC1F + O[N+](=O)[O-] → CC(C)(C)C1CC(c2cccc([N+](=O)[O-])c2)CCC1F + O | nitration of the aromatic ring with nitric acid | -31.1 | -29.4 |
| CC(C)(C)C1CC(c2ccccc2)CCC1F + ClCl → CC(C)(C)C1CC(c2ccccc2Cl)CCC1F + Cl | chlorination of the aromatic ring | -29.2 | -28.4 |
| CC(C)(C)C1CC(c2ccccc2)CCC1F + O[N+](=O)[O-] → CC(C)(C)C1CC(c2ccccc2[N+](=O)[O-])CCC1F + O | nitration of the aromatic ring with nitric acid | -28.2 | -26.3 |
| CC(C)(C)C1CC(c2ccccc2)CCC1F + ClCl → CC(C)(C)C1CC(c2ccccc2)CCC1(F)Cl + Cl | chlorination of a saturated carbon | -27.9 | -26.7 |
| O=C(CCc1ccccc1)NCCCO + O[N+](=O)[O-] → O=C(CCc1ccc([N+](=O)[O-])cc1)NCCCO + O | nitration of the aromatic ring with nitric acid | -26.9 | -27.0 |
| O=C(CCc1ccccc1)NCCCO + ClCl → O=C(CCc1ccccc1)NCC(Cl)CO + Cl | chlorination of a saturated carbon | -29.9 | -29.2 |
| O=C(CCc1ccccc1)NCCCO + O → NCCCO + O=C(O)CCc1ccccc1 | hydrolysis of the C(=O)-N bond | 9.1 | 6.5 |
| O=C(CCc1ccccc1)NCCCO → C=CCNC(=O)CCc1ccccc1 + O | loss of water | 12.6 | 0.4 |
| CCc1cnc(OC)cn1 + O[N+](=O)[O-] → CCc1cnc(OC)c([N+](=O)[O-])n1 + O | nitration of the aromatic ring with nitric acid | -23.9 | -22.9 |
| CCc1cnc(OC)cn1 + ClCl → CCc1cnc(OCCl)cn1 + Cl | chlorination of a saturated carbon | -29.1 | -28.5 |
| CCc1cnc(OC)cn1 + ClCl → COc1cnc(C(C)Cl)cn1 + Cl | chlorination of a saturated carbon | -29.3 | -28.5 |